Computed conformers (gas phase, atoms numbered as in the SMILES, hydrogens last, machine-learned potential, ±0.1 kcal/mol)

Br/C=N/CC1CCC1

| conformer | shape | relative energy (kcal/mol) |
| --- | --- | --- |
| 1 | C2-N3-C4-C5 -120°; N3-C4-C5-C6 -65° | 0.00 |
| 2 | C2-N3-C4-C5 116°; N3-C4-C5-C6 -171° | 0.18 |
| 3 | C2-N3-C4-C5 120°; N3-C4-C5-C6 48° | 0.32 |
| 4 | C2-N3-C4-C5 -180°; N3-C4-C5-C6 53° | 1.33 |

18
Br/C=N/CC1CCC1 conformer 1, 0.00 kcal/mol
Br -1.7135 4.3042 -0.9552
C -1.3189 2.8098 0.1402
N -1.2430 1.6586 -0.3412
C -0.9078 0.5792 0.5817
C 0.3712 -0.0926 0.1382
C 0.3757 -0.8524 -1.2051
C 1.2629 -1.9275 -0.5390
C 0.7779 -1.4106 0.8341
H -1.1784 3.0918 1.1827
H -0.8187 0.9346 1.6163
H -1.7234 -0.1454 0.5389
H 1.1950 0.6231 0.1686
H -0.6197 -1.2385 -1.4267
H 0.7572 -0.3349 -2.0807
H 1.0721 -2.9691 -0.7844
H 2.3204 -1.7155 -0.6879
H -0.1048 -1.9565 1.1701
H 1.4958 -1.3583 1.6493

18
Br/C=N/CC1CCC1 conformer 2, 0.18 kcal/mol
Br 1.6023 3.0725 -2.8488
C 1.4998 1.7733 -1.4742
N 1.1582 0.5954 -1.7189
C 1.0774 -0.3113 -0.5809
C -0.3563 -0.7674 -0.3836
C -0.5332 -1.5525 0.9389
C -1.0322 -0.2520 1.6095
C -1.2688 0.3369 0.1997
H 1.7700 2.1839 -0.5021
H 1.4539 0.1545 0.3398
H 1.7046 -1.1749 -0.8054
H -0.7063 -1.2512 -1.2934
H 0.3555 -2.0278 1.3530
H -1.3246 -2.2951 0.8593
H -1.8938 -0.3308 2.2673
H -0.2356 0.2645 2.1418
H -2.3005 0.2130 -0.1223
H -0.9704 1.3691 0.0203

18
Br/C=N/CC1CCC1 conformer 3, 0.32 kcal/mol
Br 0.2478 -3.8341 -1.0136
C -0.4414 -2.4559 0.0883
N -0.7941 -1.3589 -0.3959
C -1.2878 -0.3547 0.5398
C -0.4348 0.9020 0.4997
C -0.1400 1.4422 -0.9218
C 1.2825 0.8436 -0.8324
C 1.0836 0.6616 0.6902
H -0.4796 -2.7494 1.1364
H -1.3242 -0.7438 1.5655
H -2.3045 -0.1069 0.2303
H -0.8799 1.6196 1.1891
H -0.7773 1.0693 -1.7204
H -0.1323 2.5301 -0.9446
H 1.3490 -0.1092 -1.3518
H 2.1059 1.4818 -1.1434
H 1.3793 -0.2965 1.1173
H 1.5479 1.4590 1.2674

18
Br/C=N/CC1CCC1 conformer 4, 1.33 kcal/mol
Br 0.0097 1.7172 4.0291
C -0.9846 1.0770 2.5470
N -0.4086 0.6471 1.5256
C -1.2599 0.1718 0.4275
C -0.4162 -0.3147 -0.7294
C 0.6883 -1.3611 -0.4645
C 1.5619 -0.6289 -1.5073
C 0.6705 0.6171 -1.3086
H -2.0572 1.1422 2.7238
H -1.8972 -0.6392 0.7902
H -1.9102 0.9862 0.0970
H -1.0784 -0.6609 -1.5256
H 1.0911 -1.2360 0.5394
H 0.4492 -2.4085 -0.6368
H 2.6243 -0.5305 -1.2990
H 1.4310 -1.0544 -2.5013
H 1.0687 1.2606 -0.5252
H 0.4174 1.2148 -2.1819

Br/C=N\CC1CCC1

| conformer | shape | relative energy (kcal/mol) |
| --- | --- | --- |
| 1 | C2-N3-C4-C5 111°; N3-C4-C5-C6 -175° | 0.00 |
| 2 | C2-N3-C4-C5 107°; N3-C4-C5-C6 52° | 0.30 |
| 3 | C2-N3-C4-C5 91°; N3-C4-C5-C6 171° | 0.32 |
| 4 | C2-N3-C4-C5 179°; N3-C4-C5-C6 53° | 0.32 |
| 5 | C2-N3-C4-C5 -180°; N3-C4-C5-C6 173° | 0.67 |

18
Br/C=N\CC1CCC1 conformer 1, 0.00 kcal/mol
Br -0.1621 0.1317 3.5360
C 1.4868 -0.1416 2.5372
N 1.6041 -0.6694 1.4173
C 0.4864 -1.1494 0.6300
C 0.3102 -0.2679 -0.5875
C -0.9025 -0.5413 -1.5035
C -1.0500 0.9863 -1.6794
C -0.2218 1.1692 -0.3880
H 2.3254 0.2336 3.1062
H -0.4372 -1.1686 1.2149
H 0.7246 -2.1674 0.3188
H 1.2335 -0.2509 -1.1678
H -1.7340 -0.9526 -0.9298
H -0.7445 -1.1509 -2.3901
H -2.0550 1.3998 -1.7018
H -0.5017 1.3363 -2.5522
H -0.8639 1.2231 0.4918
H 0.5018 1.9799 -0.3521

18
Br/C=N\CC1CCC1 conformer 2, 0.30 kcal/mol
Br -0.9239 0.3522 3.4585
C -1.4098 -0.9172 2.0654
N -1.5508 -0.6748 0.8539
C -1.3543 0.6375 0.2716
C -0.0691 0.6856 -0.5352
C 0.2071 -0.3855 -1.6130
C 1.7008 -0.3120 -1.2256
C 1.2723 0.3001 0.1269
H -1.5451 -1.9002 2.4940
H -2.2013 0.8189 -0.3906
H -1.3404 1.4121 1.0427
H 0.0125 1.6820 -0.9736
H -0.2292 -1.3398 -1.3223
H -0.0720 -0.1565 -2.6391
H 2.2323 0.4158 -1.8368
H 2.2657 -1.2406 -1.2056
H 1.8775 1.0983 0.5506
H 1.1277 -0.4760 0.8782

18
Br/C=N\CC1CCC1 conformer 3, 0.32 kcal/mol
Br 1.6128 0.0701 3.3714
C 1.8062 1.4072 1.9705
N 1.6757 1.2163 0.7484
C 1.3225 -0.0784 0.1926
C -0.1806 -0.1930 0.0607
C -0.7481 -1.4072 -0.7053
C -1.8387 -0.4719 -1.2734
C -0.9194 0.7236 -0.9384
H 2.0450 2.3677 2.4036
H 1.7796 -0.1465 -0.7944
H 1.7092 -0.8877 0.8177
H -0.6406 -0.1221 1.0483
H -1.0569 -2.2756 -0.1283
H -0.0573 -1.7235 -1.4883
H -2.1395 -0.6118 -2.3087
H -2.7252 -0.4752 -0.6411
H -1.3734 1.6343 -0.5563
H -0.2713 0.9736 -1.7791

18
Br/C=N\CC1CCC1 conformer 4, 0.32 kcal/mol
Br 3.5811 -1.3820 -1.8221
C 2.3615 0.1216 -1.7632
N 1.3288 0.1897 -1.0725
C 0.9142 -0.8953 -0.1972
C -0.3581 -0.5464 0.5400
C -1.5922 -0.0718 -0.2579
C -1.9008 0.9053 0.8983
C -0.4261 0.7735 1.3386
H 2.6956 0.9129 -2.4188
H 0.7779 -1.7991 -0.7979
H 1.7217 -1.1027 0.5109
H -0.6291 -1.3861 1.1826
H -2.3441 -0.8121 -0.5231
H -1.2790 0.4680 -1.1506
H -2.2650 1.8965 0.6401
H -2.5735 0.4569 1.6279
H -0.2048 0.7378 2.4033
H 0.1919 1.5333 0.8616

Br/C=N/Cc1ccco1

| conformer | shape | relative energy (kcal/mol) |
| --- | --- | --- |
| 1 | C2-N3-C4-C5 109°; N3-C4-C5-C6 110° | 0.00 |
| 2 | C2-N3-C4-C5 120°; N3-C4-C5-C6 56° | 1.36 |
| 3 | C2-N3-C4-C5 180°; N3-C4-C5-C6 0° | 1.84 |

15
Br/C=N/Cc1ccco1 conformer 1, 0.00 kcal/mol
Br 0.6982 -1.0538 -4.1869
C -0.2194 -1.0660 -2.5354
N -0.4991 0.0029 -1.9464
C -1.1878 -0.1379 -0.6607
C -0.2807 0.2311 0.4531
C -0.2342 1.2767 1.3146
C 0.9044 1.0549 2.1551
C 1.4583 -0.1061 1.7328
O 0.7490 -0.6273 0.6961
H -0.4484 -2.0749 -2.1968
H -1.5641 -1.1561 -0.5122
H -2.0315 0.5487 -0.6583
H -0.9215 2.1036 1.3424
H 1.2599 1.6750 2.9578
H 2.3167 -0.6708 2.0448

15
Br/C=N/Cc1ccco1 conformer 2, 1.36 kcal/mol
Br -3.4988 1.4563 -2.3118
C -2.0728 0.2836 -1.9087
N -1.8347 -0.0590 -0.7286
C -0.7050 -0.9709 -0.5374
C 0.3238 -0.3474 0.3411
C 0.2949 0.1804 1.5897
C 1.6235 0.6395 1.8612
C 2.3530 0.3536 0.7565
O 1.5769 -0.2459 -0.1863
H -1.5280 -0.0258 -2.7989
H -1.1029 -1.8717 -0.0705
H -0.2275 -1.2538 -1.4803
H -0.5684 0.2449 2.2271
H 1.9827 1.1164 2.7552
H 3.3831 0.4998 0.4916

15
Br/C=N/Cc1ccco1 conformer 3, 1.84 kcal/mol
Br 1.4327 -1.7687 3.9688
C 1.3881 -0.4131 2.6531
N 0.6844 -0.5386 1.6267
C 0.7274 0.5691 0.6717
C -0.1527 0.2551 -0.4846
C -0.9432 -0.7991 -0.7942
C -1.5356 -0.4872 -2.0635
C -1.0559 0.7273 -2.4166
O -0.2051 1.2008 -1.4615
H 2.0266 0.4295 2.9138
H 1.7511 0.7292 0.3235
H 0.3945 1.4943 1.1491
H -1.0808 -1.6768 -0.1902
H -2.2248 -1.0876 -2.6296
H -1.2068 1.3658 -3.2665

BrC/N=C/[C@@H]1CO1

| conformer | shape | relative energy (kcal/mol) |
| --- | --- | --- |
| 1 | Br1-C2-N3-C4 -108°; N3-C4-C5-C6 -145° | 0.00 |
| 2 | Br1-C2-N3-C4 -111°; N3-C4-C5-C6 -148° | 0.00 |
| 3 | Br1-C2-N3-C4 114°; N3-C4-C5-C6 -145° | 0.28 |

13
BrC/N=C/[C@@H]1CO1 conformer 1, 0.00 kcal/mol
Br -2.6602 0.5186 -2.3064
C -1.7507 -0.9215 -1.3625
N -1.2611 -0.4318 -0.1054
C -0.0032 -0.2745 -0.0267
C 0.6174 0.2348 1.2077
C 1.7924 1.1070 1.1105
O 1.9363 -0.2648 1.4587
H -0.9722 -1.2754 -2.0387
H -2.5065 -1.6803 -1.1994
H 0.6821 -0.5008 -0.8511
H -0.0305 0.3040 2.0712
H 2.1719 1.3746 0.1323
H 1.9843 1.8100 1.9097

13
BrC/N=C/[C@@H]1CO1 conformer 2, 0.00 kcal/mol
Br -0.1664 3.1510 -1.7387
C 0.3465 2.3787 -0.0270
N 0.8068 1.0355 -0.2315
C 0.0589 0.1161 0.2255
C 0.4295 -1.3000 0.0641
C -0.6241 -2.3086 -0.0882
O 0.0461 -2.1445 1.1559
H -0.5323 2.4601 0.6133
H 1.1573 2.9993 0.3357
H -0.8790 0.3140 0.7563
H 1.4114 -1.4859 -0.3496
H -1.6604 -1.9942 -0.0951
H -0.3943 -3.2215 -0.6208

13
BrC/N=C/[C@@H]1CO1 conformer 3, 0.28 kcal/mol
Br -3.0151 -0.6459 2.1815
C -2.0746 -1.0629 0.5305
N -1.3043 0.0764 0.1220
C -0.0425 -0.0672 0.1528
C 0.8477 1.0269 -0.2717
C 2.1091 0.7086 -0.9493
O 2.0988 1.0827 0.4225
H -1.4814 -1.9539 0.7394
H -2.8500 -1.2693 -0.1982
H 0.4482 -0.9874 0.4894
H 0.3699 1.9800 -0.4537
H 2.3617 -0.3271 -1.1399
H 2.5325 1.4391 -1.6254